# Geometry and vibrations (calculated, gas phase, Å, at the energy minimum)

## CCc1cncc([C@@H](CCl)NOCN)c1/C=N\OCCO, C13H21ClN4O3

Frequencies (harmonic, cm-1): 18, 30, 37, 42, 62, 70, 78, 87, 97, 114, 131, 138, 152, 179, 190, 210, 234, 272, 284, 292, 308, 314, 361, 371, 393, 466, 467, 469, 501, 505, 513, 544, 554, 577, 624, 637, 683, 731, 770, 796, 799, 824, 835, 862, 866, 897, 902, 911, 925, 948, 954, 967, 977, 987, 1016, 1059, 1082, 1088, 1094, 1112, 1119, 1135, 1142, 1163, 1167, 1197, 1213, 1248, 1251, 1274, 1290, 1299, 1303, 1310, 1316, 1328, 1348, 1371, 1376, 1385, 1398, 1406, 1407, 1420, 1458, 1463, 1473, 1485, 1486, 1498, 1505, 1505, 1509, 1511, 1517, 1607, 1629, 1680, 1683, 3005, 3030, 3043, 3045, 3055, 3061, 3067, 3089, 3095, 3118, 3124, 3124, 3130, 3162, 3170, 3189, 3193, 3437, 3504, 3595, 3773
Zero-point energy: 219.1 kcal/mol
Entropy at 298.15 K (vibrations below 60 cm^-1 counted as 60): 655.5 J/(mol K)
Rotational constants (GHz): 0.347, 0.204, 0.174

42
CCc1cncc([C@@H](CCl)NOCN)c1/C=N\OCCO
N 1.878 -0.825 0.183
C 0.783 0.167 -2.796
H 3.340 -2.310 0.014
C 0.384 1.030 -0.455
H -0.158 2.930 3.724
H -3.341 -0.734 2.610
C 0.971 -2.939 0.390
H -2.723 -0.370 0.355
H -2.212 2.859 0.688
C -1.577 2.302 0.012
O 3.346 -3.268 -0.085
H 2.538 1.043 0.126
C 0.015 1.775 1.921
C 2.029 -3.646 -0.426
H 0.002 -3.419 0.258
H 1.238 -2.938 1.448
H 0.142 1.184 -4.608
H 0.889 -0.863 -2.449
H -1.254 -1.067 0.593
H 1.106 1.789 1.983
H 1.827 -3.474 -1.489
H -1.766 -1.533 2.851
C -0.045 0.918 -1.783
C -0.389 1.734 0.468
H -1.582 3.044 2.685
C 0.237 0.171 -4.216
N -2.016 2.202 -1.239
H 1.791 0.589 -2.797
H 1.951 -4.717 -0.239
H -1.642 1.464 -3.113
C -1.257 1.523 -2.104
N -0.374 0.515 2.564
O 0.737 -1.591 -0.039
C -0.500 2.983 2.693
O -1.799 0.518 2.714
H 0.909 -0.379 -4.872
C -2.301 -0.765 2.293
H -0.031 0.540 3.522
C 1.667 0.416 -0.033
N -2.217 -1.051 0.905
Cl 0.146 4.498 2.011
H -0.742 -0.305 -4.269

## CCc1cncc(N(C)C)n1, C8H13N3

Frequencies (harmonic, cm-1): 42, 70, 120, 121, 140, 155, 203, 245, 257, 310, 373, 404, 481, 499, 554, 584, 670, 702, 772, 796, 866, 893, 917, 981, 1011, 1042, 1087, 1093, 1098, 1132, 1164, 1176, 1228, 1242, 1263, 1286, 1319, 1366, 1407, 1411, 1446, 1462, 1476, 1488, 1490, 1500, 1504, 1510, 1516, 1520, 1544, 1586, 1625, 2996, 3006, 3042, 3049, 3092, 3093, 3108, 3120, 3129, 3141, 3164, 3186, 3202
Zero-point energy: 129.3 kcal/mol
Entropy at 298.15 K (vibrations below 60 cm^-1 counted as 60): 440.5 J/(mol K)
Rotational constants (GHz): 1.839, 0.801, 0.587

24
CCc1cncc(N(C)C)n1
C -0.342 1.419 0.512
C 0.760 -0.351 -0.427
N 1.588 1.859 -0.811
H 1.932 -3.321 -1.321
C -2.830 1.668 0.660
C 0.564 2.295 -0.067
C -1.489 1.901 1.350
C 2.063 -2.251 -1.184
N -0.239 0.096 0.336
H 2.292 -1.818 -2.155
H 0.436 -2.612 1.223
H 2.530 0.211 -1.578
C 1.693 0.553 -0.987
H -0.977 -2.220 0.245
H 2.919 -2.088 -0.519
C 0.047 -2.574 0.201
N 0.833 -1.703 -0.652
H -2.961 0.610 0.440
H 0.479 3.363 0.078
H -3.654 1.995 1.293
H -1.355 2.961 1.568
H -1.469 1.363 2.299
H 0.064 -3.575 -0.223
H -2.882 2.218 -0.280